**Acidities, calculated (gas phase, 298.15 K, from a machine-learned potential, ±2 kJ/mol)**

C#CCOC(=O)CCO

ion formed: atom; deprotonation enthalpy (kJ/mol)
- C#CCOC(=O)[CH-]CO: C; 1507.5
- [C-]#CCOC(=O)CCO: C; 1539.6
- C#CCOC(=O)CC[O-]: O; 1548.8

C#CCOC(=O)CN

- C#CCOC(=O)[CH-]N: C; 1536.7
- [C-]#CCOC(=O)CN: C; 1547.3
- C#CCOC(=O)C[NH-]: N; 1604.6

C#CCOC(=O)CN(C)C

- C#CCOC(=O)[CH-]N(C)C: C; 1527.9
- [C-]#CCOC(=O)CN(C)C: C; 1549.4